Computed tautomeric equilibria (gas phase, 298.15 K, from a machine-learned potential, ±2 kJ/mol)

tautomer A           tautomer B           ΔH (A to B) (kJ/mol)  ΔG (A to B) (kJ/mol)
CC(=O)Oc1nc(C=O)co1  C=C(O)Oc1nc(C=O)co1  92.7                  96.3
CC(=O)Oc1nc(CO)co1   C=C(O)Oc1nc(CO)co1   88.4                  92.5